## Enthalpies of isomers, computed (gas phase, 298.15 K)

### C6H9NO2 (±0.018 eV)

isomer              enthalpy above the lowest of these (eV)
COc1cc(C)c(O)[nH]1  0.000
NCOCc1ccoc1         0.337
COc1c[nH]c(OC)c1    0.524
Cc1cnoc1CCO         0.571

### C6H8OS (±0.008 eV)

isomer               enthalpy above the lowest of these (eV)
C#C[C@@H](O)/C=C/SC  0.000
C#C[C@@H](O)/C=C\SC  0.021

### C9H13F3O2 (±0.03 eV)

isomer                                  enthalpy above the lowest of these (eV)
CC(C)(C)[C@@H]1C[C@H](C(F)(F)F)C(=O)O1  0.000
CC(C)(C)C(=O)CCC(=O)C(F)(F)F            0.758
C=C[C@@H](O/C=C\C(C)C)OC(F)(F)F         2.111

### C10H10O3 (±0.02 eV)

isomer                             enthalpy above the lowest of these (eV)
Cc1cccc(C(=O)CC(=O)O)c1            0.000
O=C(O)Cc1cccc(/C=C\O)c1            0.502
CC(=O)c1cccc(C(=O)CO)c1            0.723
CO/C=C/c1cccc(C(=O)O)c1            0.923
OCc1ccc2cc(CO)oc2c1                1.283
COc1ccc(C(=C=O)CO)cc1              2.154
O=C(C(=O)C1CCC1)c1ccco1            2.495
O=C[C@@H](/C=C/[C@@H]1CO1)c1ccco1  3.601